Computed geometry (gas phase, Å, at the energy minimum)

33
C12H16FN3O
C 0.635 -1.536 -2.904
H 0.525 1.697 0.907
H -1.140 1.918 2.654
F 0.539 -1.687 3.258
C -2.041 1.735 -0.102
C -1.038 0.587 -0.032
H 0.816 1.341 -2.896
N -0.837 -1.952 -1.293
N -0.482 -3.027 -1.977
H 0.517 -1.319 0.948
H 1.171 1.524 3.428
H 1.878 -0.220 0.761
H -1.539 2.701 -0.170
C 0.947 -0.383 1.303
H -2.690 1.631 -0.971
C 0.249 1.457 -1.987
C -0.685 0.941 2.501
C -0.284 0.411 -1.342
C -0.045 0.786 1.118
C 1.615 -1.074 -3.898
H 0.124 2.456 -1.591
O 1.977 0.065 -4.084
C 0.486 0.674 3.442
H -2.665 1.750 0.790
C 1.177 -0.521 2.810
C -0.142 -0.957 -1.856
H -1.588 -0.333 0.169
H -1.457 0.179 2.641
H 0.209 0.473 4.475
N 0.386 -2.853 -2.938
H 2.223 -0.625 3.092
H -0.858 -3.933 -1.760
H 2.016 -1.906 -4.496
SMILES: C=C(c1n[nH]nc1C=O)[C@H](C)[C@H]1CC[C@@H](F)C1